Electron affinities of radicals, computed (gas phase, 298.15 K, ±0.4 kcal/mol)

radical: anion; electron affinity (kcal/mol)
[C]#CC: [C-]#CC; 63.5
[C]#C: [C-]#C; 68.6
[C]#CC#CC: [C-]#CC#CC; 75.5
C#CB([O])O: C#CB([O-])O; 78.6
[C]#CBr: [C-]#CBr; 78.6
[C]#CB(O)O: [C-]#CB(O)O; 79.3
[C]#CC#C: [C-]#CC#C; 81.6